Acidities, calculated (isolated molecules, 298.15 K, machine-learned potential, ±2 kJ/mol)

**CC(=O)OC=CCCO**

ion formed: atom, deprotonation enthalpy (kJ/mol)
[CH2-]C(=O)OC=CCCO: C, 1504.0
CC(=O)OC=CCC[O-]: O, 1554.0

**Nc1cccc(C(=O)OCC(F)(F)F)c1**

[NH-]c1cccc(C(=O)OCC(F)(F)F)c1: N, 1495.0

**O=C(O)C1CC(C(F)(F)F)C(=O)O1**

O=C([O-])C1CC(C(F)(F)F)C(=O)O1: O, 1352.9
O=C1OC(C(=O)O)C[C-]1C(F)(F)F: C, 1406.0
O=C(O)[C-]1CC(C(F)(F)F)C(=O)O1: C, 1473.7

**CSc1cocc1OC(C)=O**

[CH2-]C(=O)Oc1cocc1SC: C, 1502.8

**COP(OC)OCB(O)O**

COP(OC)OCB([O-])O: O, 1467.8

**NC(C(=O)O)C1CCC1**

NC(C(=O)[O-])C1CCC1: O, 1425.5
N[C-](C(=O)O)C1CCC1: C, 1531.8

**COC(=O)CC(=O)CCN**

COC(=O)[CH-]C(=O)CCN: C, 1423.1
COC(=O)CC(=O)[CH-]CN: C, 1490.3